A distorted molecule, computed positions (Å) and forces (eV/Å, ±0.009). Atoms in the order of the SMILES, hydrogens last

C=C(C)[C@@](N)(O)CCF

Energy above the relaxed shape: 0.622 eV

atom  x (Å)   y (Å)   z (Å)   Fx (eV/Å)  Fy (eV/Å)  Fz (eV/Å)
C1    1.349   -1.931  0.310   -2.311     2.786      -2.595
C2    0.585   -1.026  -0.558  4.571      -5.177     5.264
C3    0.139   -1.536  -1.820  -0.987     0.213      -1.738
C4    0.304   0.302   -0.038  -0.754     1.476      -0.281
N5    1.214   0.746   0.995   0.051      -0.269     -0.081
O6    0.373   1.102   -1.221  -0.126     0.626      -0.085
C7    -1.132  0.317   0.515   -0.105     0.146      0.127
C8    -1.517  1.590   1.225   -0.050     0.024      0.029
F9    -1.299  2.702   0.395   0.003      -0.011     0.005
H10   1.705   -1.619  1.281   -0.067     0.079      -0.070
H11   1.564   -2.942  -0.010  -0.079     0.067      -0.118
H12   -0.940  -1.391  -1.893  -0.117     -0.064     -0.312
H13   0.589   -0.941  -2.613  -0.120     -0.058     -0.259
H14   0.357   -2.589  -1.991  0.098      0.118      0.262
H15   1.070   1.731   1.175   -0.057     -0.008     -0.039
H16   2.161   0.650   0.651   0.005      -0.026     -0.006
H17   -0.045  1.943   -1.021  0.020      0.082      -0.059
H18   -1.819  0.127   -0.308  -0.005     0.002      -0.018
H19   -1.232  -0.494  1.237   0.017      -0.001     -0.010
H20   -2.573  1.594   1.488   0.019      -0.002     0.000
H21   -0.922  1.746   2.123   -0.004     -0.003     -0.015